Distorted molecules: computed positions (Å) and forces (eV/Å, ±0.009); atoms in the order of the SMILES, hydrogens last

**COC(F)(CC(C)C)OC**

Energy above the relaxed shape: 1.019 eV

25
positions, forces
C 1.706 2.315 -1.271 0.015 -0.016 0.014
O 0.801 1.212 -1.278 -0.161 -0.253 -0.037
C 1.086 0.219 -0.393 0.360 0.939 1.190
F 2.319 -0.355 -0.735 -0.490 -0.135 0.011
C 0.018 -0.795 -0.333 1.146 -2.670 -7.520
C -1.408 -0.439 -0.380 -1.096 0.816 1.299
C -1.767 -0.035 1.046 -0.845 0.259 0.150
C -2.316 -1.573 -0.845 0.304 -0.064 -0.008
O 1.242 0.777 0.861 0.653 0.730 0.479
C 1.634 -0.112 1.897 0.007 0.101 -0.021
H 1.414 2.935 -2.112 -0.001 -0.024 0.013
H 1.624 2.879 -0.345 -0.003 -0.014 -0.004
H 2.729 1.971 -1.405 0.014 0.006 -0.001
H 0.197 -1.292 -1.529 -0.368 1.104 2.874
H 0.284 -1.672 0.178 0.233 -0.761 1.392
H -1.562 0.421 -1.035 0.160 -0.056 0.015
H -2.813 0.265 1.101 -0.042 0.045 0.143
H -1.632 -0.880 1.725 0.005 -0.015 -0.024
H -1.154 0.790 1.399 0.011 0.004 -0.028
H -3.365 -1.289 -0.763 0.046 0.059 0.029
H -2.163 -2.462 -0.230 -0.009 -0.023 0.004
H -2.117 -1.843 -1.882 0.041 0.004 0.000
H 1.886 0.516 2.746 0.007 -0.011 0.003
H 2.505 -0.694 1.603 0.008 -0.013 0.009
H 0.819 -0.778 2.176 0.005 -0.011 0.019

Bond to hydrogen, length, relaxed length, force on H away from its neighbour:
C1–H11 1.085 1.085 -0.024
C1–H12 1.087 1.087 -0.010
C1–H13 1.088 1.088 0.011
C5–H14 1.307 1.090 -3.099
C5–H15 1.049 1.092 1.373
C6–H16 1.092 1.092 -0.076
C7–H17 1.090 1.090 0.060
C7–H18 1.092 1.092 -0.003
C7–H19 1.087 1.087 0.000
C8–H20 1.090 1.090 -0.027
C8–H21 1.092 1.092 0.020
C8–H22 1.090 1.090 0.006
C10–H23 1.086 1.086 -0.002
C10–H24 1.088 1.088 0.011
C10–H25 1.089 1.089 0.008

**C#CCO/C=C\NC(C)=O**

Energy above the relaxed shape: 3.062 eV

19
positions, forces
C -4.007 -1.498 -1.424 1.115 1.897 1.345
C -3.474 -0.746 -0.559 -1.421 -3.570 -3.810
C -2.742 0.011 0.444 -2.870 0.522 1.922
O -1.363 0.204 0.246 -4.015 4.678 -0.015
C -0.770 -0.883 0.254 7.178 -6.179 0.353
C 0.609 -0.985 0.257 -1.471 5.000 -0.790
N 1.399 0.298 0.088 1.937 -5.159 1.167
C 2.754 0.444 0.146 2.453 -5.479 0.420
C 3.358 1.868 0.099 -4.851 -2.640 -10.983
O 3.510 -0.645 0.259 -2.813 4.815 -0.348
H -4.477 -2.033 -2.312 0.897 1.075 1.954
H -3.092 -0.425 1.493 1.497 0.677 -1.798
H -3.244 0.973 0.411 0.484 0.474 0.221
H -1.269 -1.830 0.309 -0.614 -0.163 0.026
H 1.190 -1.828 0.288 1.009 -1.802 0.034
H 0.986 1.109 -0.067 -3.029 3.939 -0.679
H 4.131 1.755 -0.719 -0.458 0.581 1.489
H 3.604 2.022 0.977 2.895 2.340 8.124
H 2.491 2.553 -0.356 2.077 -1.004 1.367

Bond to hydrogen, length, relaxed length, force on H away from its neighbour:
C1–H11 1.138 1.062 -2.400
C3–H12 1.189 1.093 -2.276
C3–H13 1.086 1.088 0.190
C5–H14 1.072 1.081 0.431
C6–H15 1.024 1.077 2.056
N7–H16 0.923 1.003 4.929
C9–H17 1.131 1.087 -1.448
C9–H18 0.925 1.089 8.873
C9–H19 1.195 1.088 -2.603

**C/N=C(\CS(C)(=O)=O)C1CC1**

Energy above the relaxed shape: 2.220 eV

24
positions, forces
C -1.818 -1.004 -1.270 -1.536 7.559 1.782
N -1.158 -0.911 -0.001 1.938 2.304 1.811
C -0.405 0.156 0.405 -3.125 -5.892 -1.971
C -0.144 1.264 -0.462 1.969 4.090 3.076
S 1.476 1.314 -1.212 -8.200 2.860 -9.580
C 1.352 -0.082 -2.307 1.231 1.563 -0.265
O 2.374 1.123 -0.276 8.097 -1.788 8.127
O 1.543 2.493 -2.081 -0.204 -1.496 1.307
C 0.206 0.023 1.704 1.897 -0.013 1.604
C 0.238 -1.324 2.472 1.555 1.558 0.854
C -0.620 -0.249 2.941 -3.684 0.433 -1.628
H -1.821 0.049 -1.860 0.317 -2.163 0.762
H -1.411 -1.683 -1.831 2.091 -3.963 -3.120
H -2.865 -1.108 -1.131 -0.884 -0.822 0.282
H -0.116 2.204 0.277 0.234 -1.531 -1.603
H -0.854 1.534 -1.151 -1.651 0.152 -1.788
H 0.566 0.106 -3.001 -0.472 0.168 -0.523
H 1.183 -0.953 -1.764 -0.202 -1.505 0.966
H 2.324 -0.096 -2.803 -0.160 -0.176 -0.087
H 1.105 0.631 1.862 -0.532 -0.144 -0.104
H -0.127 -2.152 1.976 -1.005 -1.361 -0.827
H 1.083 -1.506 3.132 0.164 0.076 -0.553
H -1.727 -0.309 2.670 1.575 -0.117 0.476
H -0.471 0.361 3.786 0.588 0.208 1.000

Bond to hydrogen, length, relaxed length, force on H away from its neighbour:
C1–H12 1.207 1.093 -2.260
C1–H13 0.970 1.091 5.454
C1–H14 1.061 1.088 0.990
C4–H15 1.196 1.091 -2.188
C4–H16 1.026 1.086 2.384
C6–H17 1.065 1.086 0.719
C6–H18 1.040 1.088 1.797
C6–H19 1.091 1.086 -0.101
C9–H20 1.097 1.079 -0.531
C10–H21 1.032 1.078 1.845
C10–H22 1.088 1.078 -0.221
C11–H23 1.141 1.079 -1.635
C11–H24 1.053 1.079 1.006

**CP(C)/C=C\CS(C)(=O)=O**

Energy above the relaxed shape: 9.550 eV

23
positions, forces
C 1.499 -1.333 -2.744 -2.580 -32.204 22.677
P 0.263 -1.041 -1.114 -0.209 0.000 -3.172
C -1.135 -0.339 -2.220 0.506 3.646 2.870
C 0.822 0.562 -0.726 2.012 0.475 4.909
C 1.289 0.942 0.523 -1.870 -3.045 0.686
C 1.045 -0.099 1.898 6.765 20.518 3.455
S -0.200 0.700 2.853 -3.471 -11.587 2.395
C -1.762 0.319 1.957 -0.036 6.696 0.487
O -0.282 -0.178 4.061 0.446 1.569 -2.185
O -0.144 2.017 3.067 1.333 8.351 0.392
H 0.828 -2.189 -3.173 1.784 1.466 0.336
H 1.522 -0.705 -3.150 2.001 28.617 -18.387
H 2.402 -1.838 -2.033 -1.993 1.727 -2.949
H -1.940 0.076 -1.481 1.290 -0.674 -1.385
H -0.817 0.552 -2.913 -0.510 -2.065 1.091
H -1.501 -1.193 -2.631 -1.404 -1.995 -2.014
H 0.899 1.250 -1.477 0.184 1.803 -1.943
H 1.608 1.920 0.827 0.195 0.353 -0.258
H 2.017 -0.035 2.481 -1.382 -0.217 -0.483
H 0.859 -0.858 1.610 -4.613 -17.207 -5.930
H -2.656 0.637 2.571 1.349 -0.679 -0.032
H -1.807 -0.621 1.653 -0.139 -4.102 -1.316
H -1.830 1.094 1.110 0.340 -1.445 0.757

Bond to hydrogen, length, relaxed length, force on H away from its neighbour:
C1–H11 1.169 1.090 -2.220
C1–H12 0.748 1.091 34.060
C1–H13 1.255 1.088 -3.799
C3–H14 1.169 1.089 -2.003
C3–H15 1.173 1.092 -2.352
C3–H16 1.016 1.091 2.997
C4–H17 1.021 1.087 2.657
C5–H18 1.073 1.083 0.307
C6–H19 1.135 1.091 -1.444
C6–H20 0.833 1.089 18.762
C8–H21 1.130 1.087 -1.276
C8–H22 0.989 1.087 4.310
C8–H23 1.150 1.086 -1.551